**Enthalpies of isomers (calculated, isolated molecules, 298.15 K)**

C7H11ClO2 (±0.02 eV):

| isomer | enthalpy above the lowest of these (eV) |
| --- | --- |
| CC(=O)O[C@H]1CC[C@H](Cl)C1 | 0.000 |
| O[C@]12CCC[C@H]1C[C@H](Cl)O2 | 0.201 |
| CC(=O)CC(Cl)CC(C)=O | 0.399 |
| C=C(C)C[C@H](Cl)OC(C)=O | 0.641 |
| C=C(C)COC(=O)CCCl | 0.793 |
| CC(=O)CCC[C@H](Cl)C=O | 0.821 |
| CO[C@H]1CC[C@H](CCl)C1=O | 1.113 |
| CC[C@H](O)/C=C/C(=O)CCl | 1.314 |

C12H16N2O2 (±0.011 eV):

| isomer | enthalpy above the lowest of these (eV) |
| --- | --- |
| COC(=O)[C@H]1Cc2ccnnc2[C@@H]1C(C)C | 0.000 |
| COC(=O)[C@H]1Cc2ccnnc2[C@H]1C(C)C | 0.043 |

C7H10N4S (±0.01 eV):

| isomer | enthalpy above the lowest of these (eV) |
| --- | --- |
| C(=N\c1nnsn1)/C1CCCC1 | 0.000 |
| C(=N/c1nnsn1)/C1CCCC1 | 0.078 |

C14H24O3S (±0.012 eV):

| isomer | enthalpy above the lowest of these (eV) |
| --- | --- |
| OCC[C@H]1C[C@@]2(O)CCOC[C@@H]2[C@H]2CSCC[C@H]12 | 0.000 |
| OCC[C@H]1C[C@]2(O)CCOC[C@@H]2[C@@H]2CSCC[C@@H]12 | 0.182 |
| OCC[C@H]1C[C@]2(O)CCOC[C@@H]2[C@H]2CSCC[C@@H]12 | 0.199 |
| OCC[C@H]1C[C@]2(O)CCOC[C@H]2[C@H]2CSCC[C@H]12 | 0.260 |

C7H16FN3O3S (±0.011 eV):

| isomer | enthalpy above the lowest of these (eV) |
| --- | --- |
| C[C@H](NO)[C@]1(F)CN(C)C[C@H]1S(N)(=O)=O | 0.000 |
| C[C@H](NO)[C@@]1(F)CN(C)C[C@@H]1S(N)(=O)=O | 0.056 |
| C[C@H](NO)[C@]1(F)CN(C)C[C@@H]1S(N)(=O)=O | 0.059 |
| C[C@H](NO)[C@@]1(F)CN(C)C[C@H]1S(N)(=O)=O | 0.196 |

C12H11N (±0.01 eV):

| isomer | enthalpy above the lowest of these (eV) |
| --- | --- |
| C#C/C(=C\C1CC1)c1ccccn1 | 0.000 |
| C#C/C(=C/C1CC1)c1ccccn1 | 0.155 |